# Interaction energies of CC(N)=O and [SiH4], O···Si (calculated, isolated molecules, molecules kept rigid in the shapes that they have in contact, zero with the same shapes far apart, from a machine-learned potential, ±0.1 kcal/mol)

| distance (Å) | interaction energy (kcal/mol) |
| --- | --- |
| 2.62 | -1.6 |
| 2.82 | -2.9 |
| 3.02 | -3.2 |
| 3.22 | -3.0 |
| 3.42 | -2.6 |
| 3.72 | -2.0 |
| 4.02 | -1.4 |
| 4.52 | -0.8 |
| 5.02 | -0.5 |
| 6.02 | -0.2 |
| 7.02 | -0.1 |
| 9.02 | 0.0 |